Vibrations of O=C(CCO)/N=C\Cl, C4H6ClNO2, computed (gas phase, harmonic):

Frequencies (harmonic, cm-1): 38, 58, 132, 158, 217, 278, 388, 464, 503, 529, 615, 660, 773, 817, 892, 910, 974, 1074, 1105, 1124, 1222, 1258, 1343, 1395, 1405, 1431, 1448, 1512, 1709, 1779, 3036, 3044, 3092, 3114, 3198, 3809
Zero-point energy: 65.0 kcal/mol
Entropy at 298.15 K (vibrations below 60 cm^-1 counted as 60): 387.9 J/(mol K)
Rotational constants (GHz): 2.953, 1.015, 0.904